# Bond dissociation enthalpies (computed, gas phase, 298.15 K, machine-learned potential, ±0.5 kcal/mol)

## C#Cc1cc(Cl)ccn1

| bond | radicals formed | bond dissociation enthalpy (kcal/mol) |
| --- | --- | --- |
| C-H | [C]#Cc1cc(Cl)ccn1 + [H] | 133.8 |
| C-C | [C]#C + Clc1c[c]ncc1 | 132.9 |
| C-H | C#Cc1[c]c(Cl)ccn1 + [H] | 115.7 |
| C-H | C#Cc1cc(Cl)[c]cn1 + [H] | 115.5 |
| C-H | C#Cc1cc(Cl)c[c]n1 + [H] | 107.7 |
| C-Cl | C#Cc1c[c]ccn1 + [Cl] | 96.0 |

## C#Cc1cc(F)ccn1

| bond | radicals formed | bond dissociation enthalpy (kcal/mol) |
| --- | --- | --- |
| C-H | [C]#Cc1cc(F)ccn1 + [H] | 133.8 |
| C-C | [C]#C + Fc1c[c]ncc1 | 133.0 |
| C-F | C#Cc1c[c]ccn1 + [F] | 126.1 |
| C-H | C#Cc1[c]c(F)ccn1 + [H] | 116.4 |
| C-H | C#Cc1cc(F)[c]cn1 + [H] | 116.2 |
| C-H | C#Cc1cc(F)c[c]n1 + [H] | 107.9 |

## C#Cc1cc(N(C)C)ccn1

| bond | radicals formed | bond dissociation enthalpy (kcal/mol) |
| --- | --- | --- |
| C-C | [C]#C + CN(C)c1c[c]ncc1 | 133.2 |
| C-H | [C]#Cc1cc(N(C)C)ccn1 + [H] | 131.9 |
| C-H | C#Cc1[c]c(N(C)C)ccn1 + [H] | 112.6 |
| C-H | C#Cc1cc(N(C)C)[c]cn1 + [H] | 112.4 |
| C-H | C#Cc1cc(N(C)C)c[c]n1 + [H] | 107.2 |
| C-N | C#Cc1c[c]ccn1 + C[N]C | 97.6 |
| C-H | C#Cc1cc(N([CH2])C)ccn1 + [H] | 90.9 |
| C-N | C#Cc1cc([N]C)ccn1 + [CH3] | 75.1 |

## C#Cc1cc(N)ccn1

| bond | radicals formed | bond dissociation enthalpy (kcal/mol) |
| --- | --- | --- |
| C-C | [C]#C + Nc1c[c]ncc1 | 133.1 |
| C-H | [C]#Cc1cc(N)ccn1 + [H] | 132.3 |
| C-H | C#Cc1[c]c(N)ccn1 + [H] | 114.4 |
| C-H | C#Cc1cc(N)[c]cn1 + [H] | 114.2 |
| C-H | C#Cc1cc(N)c[c]n1 + [H] | 107.4 |
| C-N | C#Cc1c[c]ccn1 + [NH2] | 106.5 |
| N-H | C#Cc1cc([NH])ccn1 + [H] | 96.4 |